**Enthalpies of homolysis, calculated (gas phase, 298.15 K, ±0.02 eV)**

CCC(=O)CCOC:

| bond | radicals formed | enthalpy of homolysis (eV) |
| --- | --- | --- |
| C-C | [CH2]C(=O)CC + [CH2]OC | 3.531 |
| C-O | CCC(=O)CC[O] + [CH3] | 3.660 |
| C-C | [CH2]C + COCC[C]=O | 3.661 |
| C-C | CC[C]=O + [CH2]COC | 3.673 |
| C-C | [CH3] + [CH2]C(=O)CCOC | 3.674 |
| C-O | [CH2]CC(=O)CC + C[O] | 3.728 |
| C-H | C[CH]C(=O)CCOC + [H] | 3.962 |
| C-H | CCC(=O)[CH]COC + [H] | 4.045 |
| C-H | CCC(=O)C[CH]OC + [H] | 4.148 |
| C-H | [CH2]OCCC(=O)CC + [H] | 4.187 |
| C-H | [CH2]CC(=O)CCOC + [H] | 4.406 |

N#CC(N)(CC1CO1)c1ccc(Cl)cc1:

| bond | radicals formed | enthalpy of homolysis (eV) |
| --- | --- | --- |
| C-C | N#C[C](N)c1ccc(Cl)cc1 + [CH2]C1CO1 | 2.804 |
| C-N | N#C[C](CC1CO1)c1ccc(Cl)cc1 + [NH2] | 3.015 |
| C-C | N#C[C](N)CC1CO1 + Clc1cc[c]cc1 | 3.702 |
| C-Cl | N#CC(N)(CC1CO1)c1cc[c]cc1 + [Cl] | 4.209 |
| C-C | [CH2]C(N)(C#N)c1ccc(Cl)cc1 + [CH]1CO1 | 4.286 |
| C-C | [C]#N + N[C](CC1CO1)c1ccc(Cl)cc1 | 4.301 |
| C-H | N#CC(N)([CH]C1CO1)c1ccc(Cl)cc1 + [H] | 4.392 |
| C-H | N#CC(N)(C[C]1CO1)c1ccc(Cl)cc1 + [H] | 4.483 |
| N-H | N#CC([NH])(CC1CO1)c1ccc(Cl)cc1 + [H] | 4.520 |
| C-H | N#CC(N)(CC1[CH]O1)c1ccc(Cl)cc1 + [H] | 4.521 |
| C-H | N#CC(N)(CC1CO1)c1[c]cc(Cl)cc1 + [H] | 4.935 |
| C-H | N#CC(N)(CC1CO1)c1c[c]c(Cl)cc1 + [H] | 4.962 |

FC(F)(F)c1ccc(C2C=CC2)cc1:

| bond | radicals formed | enthalpy of homolysis (eV) |
| --- | --- | --- |
| C-H | FC(F)(F)c1ccc([C]2C=CC2)cc1 + [H] | 3.507 |
| C-H | FC(F)(F)c1ccc(C2[CH]C=C2)cc1 + [H] | 3.940 |
| C-C | FC(F)(F)c1cc[c]cc1 + [CH]1C=CC1 | 4.127 |
| C-C | F[C](F)F + [c]1ccc(C2C=CC2)cc1 | 4.821 |
| C-H | FC(F)(F)c1ccc(C2[C]=CC2)cc1 + [H] | 4.851 |
| C-H | FC(F)(F)c1ccc(C2C=[C]C2)cc1 + [H] | 4.855 |
| C-H | FC(F)(F)c1c[c]c(C2C=CC2)cc1 + [H] | 4.911 |
| C-H | FC(F)(F)c1[c]cc(C2C=CC2)cc1 + [H] | 4.936 |
| C-F | [F] + F[C](F)c1ccc(C2C=CC2)cc1 | 5.182 |

CCC1CCC(N(C)C)CC1OC:

| bond | radicals formed | enthalpy of homolysis (eV) |
| --- | --- | --- |
| C-N | CCC1CCC([N]C)CC1OC + [CH3] | 3.316 |
| C-N | CCC1CC[CH]CC1OC + C[N]C | 3.368 |
| C-O | CCC1CCC(N(C)C)CC1[O] + [CH3] | 3.623 |
| C-O | CCC1[CH]CC(N(C)C)CC1 + C[O] | 3.742 |
| C-C | [CH2]C + COC1[CH]CCC(N(C)C)C1 | 3.849 |
| C-C | [CH3] + [CH2]C1CCC(N(C)C)CC1OC | 3.871 |
| C-H | [CH2]N(C)C1CCC(CC)C(OC)C1 + [H] | 3.940 |
| C-H | CCC1CC[C](N(C)C)CC1OC + [H] | 4.001 |
| C-H | [CH2]OC1CC(N(C)C)CCC1CC + [H] | 4.129 |
| C-H | CCC1CCC(N(C)C)C[C]1OC + [H] | 4.133 |
| C-H | CC[C]1CCC(N(C)C)CC1OC + [H] | 4.246 |
| C-H | CCC1[CH]CC(N(C)C)CC1OC + [H] | 4.280 |
| C-H | CCC1C[CH]C(N(C)C)CC1OC + [H] | 4.283 |
| C-H | CCC1CCC(N(C)C)[CH]C1OC + [H] | 4.287 |
| C-H | C[CH]C1CCC(N(C)C)CC1OC + [H] | 4.291 |
| C-H | [CH2]CC1CCC(N(C)C)CC1OC + [H] | 4.377 |